Isomers (calculated, isolated molecules, 298.15 K):

**C4H6F3N (±0.18 kcal/mol)**

isomer: enthalpy above the lowest of these (kcal/mol)
- C/N=C\CC(F)(F)F: 4.5
- C/N=C/CC(F)(F)F: 0.0

**C10H16FNS3 (±0.2 kcal/mol)**

- F[C@@H]1CCS[C@@H](/C=N\[C@H]2CCSCS2)C1: 9.9
- F[C@@H]1CCS[C@H](/C=N/[C@@H]2CCSCS2)C1: 5.8
- F[C@@H]1CCS[C@@H](/C=N\[C@@H]2CCSCS2)C1: 3.9
- F[C@@H]1CCS[C@@H](/C=N/[C@@H]2CCSCS2)C1: 0.0

**C4H8N2O4 (±0.5 kcal/mol)**

- O=[N+]([O-])[C@@H]1CN(O)CCO1: 145.3
- O=[N+]([O-])N1CCO[C@@H](O)C1: 118.3
- C[C@@H](N)C(=O)OC[N+](=O)[O-]: 93.6
- CCOC(=O)[C@@H](N)[N+](=O)[O-]: 91.7
- CONC(=O)NC(=O)OC: 55.3
- NC(N)C(=O)OCC(=O)O: 22.4
- NCOC(=O)[C@@H](N)C(=O)O: 19.0
- NC(=O)COC(=O)[C@@H](N)O: 18.8
- NC(=O)[C@@H](N)C(=O)OCO: 17.7
- N[C@@H](C(=O)O)C(=O)NCO: 11.9
- N[C@@H](O)C(=O)NCC(=O)O: 11.2
- O=C(O)NC(=O)NCCO: 0.0

**C8H13BrO2S (±0.2 kcal/mol)**

- CS(=O)(=O)[C@@H]1[C@H]2CC[C@H](Br)C[C@@H]21: 27.3
- CS(=O)(=O)[C@@H]1[C@@H]2CC[C@H](Br)C[C@H]21: 27.0
- CS(=O)(=O)[C@@H]1[C@@H]2CC[C@H](Br)C[C@@H]21: 1.5
- CS(=O)(=O)[C@@H]1[C@@H]2CC[C@@H](Br)C[C@@H]21: 0.0

**C10H17F2NO2 (±0.2 kcal/mol)**

- CO[C@@H]1CN[C@@H]2OCC[C@H](C(F)F)[C@@H]2C1: 6.8
- CO[C@@H]1CN[C@@H]2OCC[C@H](C(F)F)[C@H]2C1: 0.6
- CO[C@@H]1CN[C@H]2OCC[C@@H](C(F)F)[C@@H]2C1: 0.4
- CO[C@@H]1CN[C@@H]2OCC[C@@H](C(F)F)[C@@H]2C1: 0.0

**C6H8N2O2 (±0.2 kcal/mol)**

- N#CC/C=N\CCC(=O)O: 2.4
- N#CC/C=N/CCC(=O)O: 0.0

**C11H11NOS (±0.6 kcal/mol)**

- C/C(=C\c1ccc(C#N)cc1)[S@@](C)=O: 21.7
- COCCC(=S)c1ccc(C#N)cc1: 19.1
- O[C@@H](Cc1ccncc1)c1cccs1: 0.0

**C8H14O3 (±0.2 kcal/mol)**

- COC(=O)/C=C\[C@@H](O)C(C)C: 0.2
- COC(=O)/C=C/[C@@H](O)C(C)C: 0.0